Enthalpies of isomers, calculated (gas phase, 298.15 K, from a machine-learned potential, ±1.3 kJ/mol):

C10H9NO2S:

| isomer | enthalpy above the lowest of these (kJ/mol) |
| --- | --- |
| N#CC/C=C\C(=O)OCc1cccs1 | 5 |
| N#CC/C=C/C(=O)OCc1cccs1 | 0 |

C16H18ClF2NO3S:

| isomer | enthalpy above the lowest of these (kJ/mol) |
| --- | --- |
| O=C(O)C[C@@H]1CSC[C@](NC(=O)c2ccccc2)(C(F)F)[C@@H](Cl)C1 | 15 |
| O=C(O)C[C@@H]1CSC[C@](NC(=O)c2ccccc2)(C(F)F)[C@H](Cl)C1 | 12 |
| O=C(O)C[C@@H]1CSC[C@@](NC(=O)c2ccccc2)(C(F)F)[C@H](Cl)C1 | 10 |
| O=C(O)C[C@@H]1CSC[C@@](NC(=O)c2ccccc2)(C(F)F)[C@@H](Cl)C1 | 0 |

C16H31N3O2S:

| isomer | enthalpy above the lowest of these (kJ/mol) |
| --- | --- |
| NS(=O)(=O)[C@@H]1CCC[C@@H]2NCC[C@@H](NCC3CCCC3)[C@@H]2C1 | 17 |
| NS(=O)(=O)[C@@H]1CCC[C@@H]2NCC[C@@H](NCC3CCCC3)[C@H]2C1 | 11 |
| NS(=O)(=O)[C@@H]1CCC[C@@H]2NCC[C@H](NCC3CCCC3)[C@@H]2C1 | 5 |
| NS(=O)(=O)[C@@H]1CCC[C@@H]2NCC[C@H](NCC3CCCC3)[C@H]2C1 | 0 |